**Proton affinities, computed (isolated molecules, 298.15 K, ±2 kJ/mol)**

CCOc1ncncc1NC(=O)c1cccc(S(C)(=O)=O)c1

ion formed,atom,proton affinity (kJ/mol)
CCOc1nc[nH+]cc1NC(=O)c1cccc(S(C)(=O)=O)c1,N,955
CCOc1[nH+]cncc1NC(=O)c1cccc(S(C)(=O)=O)c1,N,901
CCOc1ncncc1NC(=[OH+])c1cccc(S(C)(=O)=O)c1,O,871
CCOc1ncncc1NC(=O)c1cccc(S(C)(=O)=[OH+])c1,O,821

COC(=O)N1CC1C(F)F

ion formed,atom,proton affinity (kJ/mol)
COC(=[OH+])N1CC1C(F)F,O,855
C[OH+]C(=O)N1CC1C(F)F,O,764

N#Cc1cccc(CCC(F)(F)F)c1

ion formed,atom,proton affinity (kJ/mol)
[NH+]#Cc1cccc(CCC(F)(F)F)c1,N,815

C=C(C)C1CCC(c2ccncc2)C1=O

ion formed,atom,proton affinity (kJ/mol)
C=C(C)C1CCC(c2cc[nH+]cc2)C1=O,N,960
C=C(C)C1CCC(c2ccncc2)C1=[OH+],O,845

CSc1csc(NC(C)=O)n1

ion formed,atom,proton affinity (kJ/mol)
CSc1csc(NC(C)=O)[nH+]1,N,940
CSc1csc(NC(C)=[OH+])n1,O,907
C[SH+]c1csc(NC(C)=O)n1,S,854

C=Cc1ccc(N)nn1

ion formed,atom,proton affinity (kJ/mol)
C=Cc1ccc(N)n[nH+]1,N,965
C=Cc1ccc(N)[nH+]n1,N,956
C=Cc1ccc([NH3+])nn1,N,850

OCCCc1ccco1

ion formed,atom,proton affinity (kJ/mol)
[OH2+]CCCc1ccco1,O,847

COCN(C)C(=O)CC(C)C

ion formed,atom,proton affinity (kJ/mol)
COCN(C)C(=[OH+])CC(C)C,O,921

CC(=O)OCS(=O)(=O)NCC=O

ion formed,atom,proton affinity (kJ/mol)
CC(=[OH+])OCS(=O)(=O)NCC=O,O,836
CC(=O)OCS(=O)(=[OH+])NCC=O,O,830
CC(=O)OCS(=O)(=O)NCC=[OH+],O,824
CC(=O)[OH+]CS(=O)(=O)NCC=O,O,795

Cc1ccc(CC(=O)C(=O)CC=O)cc1

ion formed,atom,proton affinity (kJ/mol)
Cc1ccc(CC(=[OH+])C(=O)CC=O)cc1,O,852
Cc1ccc(CC(=O)C(=[OH+])CC=O)cc1,O,832

NCN(C=O)CCCl

ion formed,atom,proton affinity (kJ/mol)
[NH3+]CN(C=O)CCCl,N,928
NCN(C=[OH+])CCCl,O,908